**Reaction thermochemistry, calculated (gas phase, 298.15 K, ±0.7 kcal/mol)**

reaction,type,reaction enthalpy (kcal/mol),ΔG (kcal/mol),log10 K
CN(C)CC(C)(C)C(N)=O + ClCl (chlorine) = CN(C)CC(C)(CCl)C(N)=O + Cl (hydrogen chloride),chlorination of a saturated carbon,-27.8,-26.9,19.7